## Geometry of CO[C@](O)(/N=N/c1cccc2c1CCN2)[C@@]1(OC)CCCN1, C15H22N4O3 (computed, gas phase, Å, at the energy minimum)

44
CO[C@](O)(/N=N/c1cccc2c1CCN2)[C@@]1(OC)CCCN1
C -0.9234 -2.7305 2.4023
N 0.1853 0.3523 -1.7304
C 1.4745 1.6905 0.8642
H -2.2438 -3.2803 -0.0074
C 0.8952 -3.0705 -1.7324
H 2.1766 0.8838 1.0840
N -0.6433 -1.4615 1.7317
C 1.2549 2.0878 -2.9878
O -1.9823 -0.0550 0.3755
C 2.0575 3.2163 -3.0798
H -2.9942 -2.2819 2.7705
C 1.5637 2.0612 -0.5927
H 2.9464 4.6079 0.6586
C -2.4056 -2.9254 2.1163
C -2.8087 0.3776 1.4346
H -3.0453 1.4185 1.2326
H 2.4327 2.8315 2.4826
C 1.0294 1.4952 -1.7420
H 2.2430 3.6618 -4.0467
C -2.5092 -2.4653 0.6633
H 0.4849 1.3570 1.1685
N 2.8023 3.6168 0.5510
H -2.2921 0.2949 2.3914
H 1.0352 3.6275 1.7305
H 1.4014 -3.9918 -1.4635
H 1.6381 -2.3001 -1.9449
H 0.3367 -1.3168 1.5364
H 0.8010 1.6489 -3.8643
O 0.1008 -2.7198 -0.6063
H -1.2668 -0.7314 -2.3361
N 0.3599 -0.4159 -0.7709
C -1.4474 -1.3596 0.5324
C -0.6155 -1.5396 -0.7595
H -0.3477 -3.5587 1.9763
C 2.6145 3.7949 -1.9397
H 0.2739 -3.2303 -2.6110
C 2.3457 3.2138 -0.7067
H -2.7304 -3.9536 2.2604
H -3.7407 -0.1924 1.4777
O -1.4100 -1.5796 -1.8845
H -3.4897 -2.0987 0.3712
H -0.6983 -2.6564 3.4656
C 1.9105 2.9966 1.5438
H 3.2305 4.6804 -2.0147

Rotational constants (GHz): 0.518, 0.186, 0.162